## Calculated bond dissociation enthalpies (isolated molecules, 298.15 K, ±2 kJ/mol)

### NCC(CO)CCCl

bond: radicals formed | bond dissociation enthalpy (kJ/mol)
O-H: NCC(C[O])CCCl + [H] | 448
N-H: [NH]CC(CO)CCCl + [H] | 421
C-H: NC[C](CO)CCCl + [H] | 410
C-H: NCC(CO)C[CH]Cl + [H] | 404
C-H: NCC([CH]CCl)CO + [H] | 403
C-O: [CH2]C(CN)CCCl + [OH] | 400
C-H: N[CH]C(CO)CCCl + [H] | 390
C-H: NCC([CH]O)CCCl + [H] | 390
C-C: NC[CH]CO + [CH2]CCl | 373
C-C: [CH2]C(CN)CO + [CH2]Cl | 368
C-C: NC[CH]CCCl + [CH2]O | 365
C-N: [NH2] + [CH2]C(CO)CCCl | 365
C-Cl: [CH2]CC(CN)CO + [Cl] | 354
C-C: [CH2]N + OC[CH]CCCl | 349

### O=C(O)CNC(=O)OCS

O-H: [O]C(=O)CNC(=O)OCS + [H] | 466
C-O: O=[C]CNC(=O)OCS + [OH] | 461
N-H: O=C(O)C[N]C(=O)OCS + [H] | 461
C-N: [NH]CC(=O)O + O=[C]OCS | 430
C-O: O=[C]NCC(=O)O + [O]CS | 416
C-H: O=C(O)CNC(=O)O[CH]S + [H] | 406
C-N: [CH2]C(=O)O + [NH]C(=O)OCS | 387
S-H: O=C(O)CNC(=O)OC[S] + [H] | 368
C-C: O=[C]O + [CH2]NC(=O)OCS | 361
C-O: [O]C(=O)NCC(=O)O + [CH2]S | 353
C-H: O=C(O)[CH]NC(=O)OCS + [H] | 352
C-S: [CH2]OC(=O)NCC(=O)O + [SH] | 313

### CC(=O)Nc1ccc2ccccc2c1

C-H: CC(=O)Nc1[c]c2ccccc2cc1 + [H] | 476
C-H: CC(=O)Nc1ccc2ccc[c]c2c1 + [H] | 475
C-H: CC(=O)Nc1c[c]c2ccccc2c1 + [H] | 474
C-H: CC(=O)Nc1ccc2[c]cccc2c1 + [H] | 473
C-H: CC(=O)Nc1ccc2c[c]ccc2c1 + [H] | 472
C-H: CC(=O)Nc1[c]cc2ccccc2c1 + [H] | 472
C-H: CC(=O)Nc1ccc2cc[c]cc2c1 + [H] | 472
C-N: CC([NH])=O + [c]1ccc2ccccc2c1 | 461
C-H: [CH2]C(=O)Nc1ccc2ccccc2c1 + [H] | 409
N-H: CC(=O)[N]c1ccc2ccccc2c1 + [H] | 397
C-C: [CH3] + O=[C]Nc1ccc2ccccc2c1 | 368
C-N: C[C]=O + [NH]c1ccc2ccccc2c1 | 342